**Bonds broken and formed, computed (gas phase, 298.15 K, bond dissociation enthalpies in kcal/mol, from a machine-learned potential, ±0.5 kcal/mol)**

C=CC=CCOCC=C + hydrogen chloride (Cl) → C=CCCl + C=CC=CCO
Broken: C-O in C=CC=CCOCC=C 71.1, Cl-H in hydrogen chloride (Cl) 103.0
Formed: C-Cl in C=CCCl 69.4, O-H in C=CC=CCO 105.8
ΔH = 174.1 - 175.2 = -1.1 kcal/mol